**Enthalpies of isomers of C12H22N4O2S2 (calculated, isolated molecules, 298.15 K, ±0.3 kcal/mol)**

isomer: enthalpy above the lowest of these (kcal/mol)
CO[C@H]1CSC[C@H](CN)[C@H]([C@H](O)c2cn[nH]n2)[C@H]1SC: 6.4
CO[C@H]1CSC[C@@H](CN)[C@H]([C@@H](O)c2cn[nH]n2)[C@H]1SC: 5.1
CO[C@H]1CSC[C@H](CN)[C@H]([C@@H](O)c2cn[nH]n2)[C@H]1SC: 4.2
CO[C@H]1CSC[C@H](CN)[C@H]([C@H](O)c2cn[nH]n2)[C@@H]1SC: 0.0